Calculated acidities (gas phase, 298.15 K, machine-learned potential, ±0.6 kcal/mol)

O=C(CCO)CC(O)c1ccc(F)cc1:

ion formed: atom | deprotonation enthalpy (kcal/mol)
- O=C([CH-]C(O)c1ccc(F)cc1)CCO: C | 341.4
- O=C([CH-]CO)CC(O)c1ccc(F)cc1: C | 341.9
- O=C(CCO)CC([O-])c1ccc(F)cc1: O | 343.4
- O=C(CC[O-])CC(O)c1ccc(F)cc1: O | 355.1

O=C(O)CC(=O)C=COc1ccccc1:

- O=C(O)[CH-]C(=O)C=COc1ccccc1: C | 327.1
- O=C([O-])CC(=O)C=COc1ccccc1: O | 336.8

NC(=O)c1ncc(-c2ccccc2)cn1:

- [NH-]C(=O)c1ncc(-c2ccccc2)cn1: N | 358.4

CC#CC(N)(C#N)CCCO:

- CC#CC(N)(C#N)CCC[O-]: O | 357.7
- CC#CC([NH-])(C#N)CCCO: N | 357.9